Tautomeric equilibria (calculated, isolated molecules, 298.15 K, ±1.5 to 4 kJ/mol):

tautomer A,tautomer B,ΔH (A to B) (kJ/mol),ΔG (A to B) (kJ/mol),B at equilibrium (%)
CCC(O)CC(=O)CF,CCC(O)C=C(O)CF,40,41,<1
CCC(O)CC(=O)CF,CCC(O)CC(O)=CF,49,52,<1
CC(=O)NCCCS,C=C(O)NCCCS,104,108,<1
CC(=O)NCCCS,CC(O)=NCCCS,52,55,<1
CC(=O)Nc1ccc2ccc(S(C)(=O)=O)cc2n1,C=C(O)Nc1ccc2ccc(S(C)(=O)=O)cc2n1,86,90,<1
CC(=O)Nc1ccc2ccc(S(C)(=O)=O)cc2n1,CC(O)=Nc1ccc2ccc(S(C)(=O)=O)cc2n1,24,27,<1
CC(=O)Nc1ccc2ccc(S(C)(=O)=O)cc2n1,C=C(O)N=c1ccc2ccc(S(C)(=O)=O)cc2[nH]1,122,125,<1
CC(=O)Nc1ccc2ccc(S(C)(=O)=O)cc2n1,CC(=O)N=c1ccc2ccc(S(C)(=O)=O)cc2[nH]1,24,26,<1
CCc1cc(C(C)=O)no1,C=C(O)c1cc(CC)on1,40,44,<1
C=C(C)C(C=O)C=CP(C)C,C=C(C)C(C=CP(C)C)=CO,9,11,1
CCc1ccc(C(N)=O)s1,CC=C1C=CC(C(N)=O)S1,59,58,<1
CCc1ccc(C(N)=O)s1,CC=C1C=CC(C(=N)O)S1,116,116,<1
CCc1ccc(C(N)=O)s1,CCc1ccc(C(=N)O)s1,47,48,<1
CCc1ccc(C(N)=O)s1,CC=c1ccc(=C(N)O)s1,131,129,<1
CSC1(NB(O)O)OC(C)CCC1NC(=O)Nc1cnccn1,CSC1(NB(O)O)OC(C)CCC1N=C(O)Nc1cnccn1,111,110,<1
CSC1(NB(O)O)OC(C)CCC1NC(=O)Nc1cnccn1,CSC1(NB(O)O)OC(C)CCC1NC(=O)N=c1cncc[nH]1,48,50,<1
CSC1(NB(O)O)OC(C)CCC1NC(=O)Nc1cnccn1,CSC1(NB(O)O)OC(C)CCC1NC(O)=Nc1cnccn1,49,47,<1
CSC1(NB(O)O)OC(C)CCC1NC(=O)Nc1cnccn1,CSC1(NB(O)O)OC(C)CCC1N=C(O)N=c1cncc[nH]1,75,77,<1
O=C(O)c1cccc(C(=O)OC[N+](=O)[O-])c1,O=C(O)c1cccc(C(=O)OC=[N+]([O-])O)c1,67,64,<1
NCC1CCC(=O)C(C2CC2)C1,NCC1CCC(O)=C(C2CC2)C1,32,32,<1
NCC1CCC(=O)C(C2CC2)C1,NCC1CC=C(O)C(C2CC2)C1,39,41,<1
CN(C)C1CC(C2CC2)CCC1=O,CN(C)C1CC(C2CC2)CC=C1O,23,25,<1
CN(C)C1CC(C2CC2)CCC1=O,CN(C)C1=C(O)CCC(C2CC2)C1,13,13,<1
COCC=CC1CC1CC(C)=O,C=C(O)CC1CC1C=CCOC,49,53,<1
COCC=CC1CC1CC(C)=O,COCC=CC1CC1C=C(C)O,36,37,<1
N#Cc1ccc(Cc2ccccc2)nc1,N#CC1=CNC(=Cc2ccccc2)C=C1,62,62,<1